Electron affinities of radicals (calculated, gas phase, 298.15 K, from a machine-learned potential, ±0.5 kcal/mol)

radical: anion, electron affinity (kcal/mol)
CC(C)c1cnccc1C([O])=O: CC(C)c1cnccc1C(=O)[O-], 90.2